Calculated positions (Å) and forces (kcal/mol/Å, ±0.2), a distorted molecule. Atoms in the order of the SMILES, hydrogens last

O[C@@H](CC(F)(F)F)c1ccncc1

Energy above the relaxed shape: 5.9 kcal/mol

21
positions, forces
O -0.318 1.943 0.559 -15.2 14.8 13.5
C 0.092 0.895 -0.257 8.5 9.4 -26.0
C 1.536 0.524 0.060 -3.0 -28.6 25.1
C 2.537 1.501 -0.393 13.6 22.2 -23.4
F 2.548 1.624 -1.722 -12.7 2.4 -16.1
F 3.772 1.161 -0.098 17.6 -10.6 20.2
F 2.351 2.746 0.088 -5.5 0.8 5.9
C -0.841 -0.251 -0.056 12.9 -11.9 22.5
C -0.901 -1.301 -0.956 5.2 11.2 -23.1
C -1.695 -2.408 -0.713 -2.5 29.5 29.9
N -2.413 -2.555 0.407 0.8 23.5 19.1
C -2.318 -1.539 1.319 19.2 -10.5 -33.1
C -1.511 -0.395 1.149 -27.2 -37.7 -12.3
H 0.265 2.703 0.496 2.1 -4.4 -4.4
H 0.020 1.168 -1.331 4.1 0.6 8.8
H 1.680 0.390 1.154 -7.0 2.9 -13.4
H 1.815 -0.426 -0.400 -2.0 1.7 -1.6
H -0.376 -1.203 -1.911 -3.3 -4.1 7.0
H -1.794 -3.143 -1.444 -2.2 -28.9 -22.0
H -2.885 -1.666 2.213 -6.8 -2.4 10.1
H -1.492 0.316 1.923 3.5 20.0 13.4